# Tautomers (calculated, gas phase, 298.15 K, machine-learned potential, ±0.016 eV)

tautomer A,tautomer B,ΔH (A to B) (eV),ΔG (A to B) (eV),B at equilibrium (%)
N#CCC(=O)OCF,N#CC=C(O)OCF,0.678,0.706,<1
N#CCC(=O)OCN,N#CC=C(O)OCN,0.678,0.715,<1
N#CCC(=O)OCO,N#CC=C(O)OCO,0.728,0.753,<1
N#CCC(=O)OCS,N#CC=C(O)OCS,0.744,0.751,<1
N#CCOC(=O)CBr,N#CCOC(O)=CBr,0.987,1.000,<1
N#CCOC(=O)CC#N,N#CC=C(O)OCC#N,0.737,0.751,<1